Relaxed molecules, calculated positions (Å). Atoms in the order of the SMILES, hydrogens last

atom x y z
C1 -1.103 -5.182 0.949
C2 -0.848 -4.546 -0.341
C3 -0.644 -4.030 -1.412
C4 -0.418 -3.371 -2.696
C5 -0.715 -1.874 -2.675
O6 -1.310 -1.361 -3.601
C7 -0.208 -1.111 -1.517
C8 -0.374 0.221 -1.463
C9 0.064 1.119 -0.403
C10 0.696 0.673 0.769
C11 1.089 1.562 1.746
C12 0.864 2.935 1.584
O13 1.287 3.724 2.602
C14 1.081 5.117 2.463
C15 0.239 3.400 0.431
C16 -0.154 2.487 -0.545
H17 -0.224 -5.722 1.296
H18 -1.362 -4.437 1.699
H19 -1.928 -5.886 0.874
H20 -1.032 -3.813 -3.478
H21 0.628 -3.488 -2.991
H22 0.292 -1.666 -0.735
H23 -0.892 0.679 -2.300
H24 0.877 -0.382 0.917
H25 1.574 1.224 2.651
H26 0.019 5.350 2.378
H27 1.481 5.569 3.363
H28 1.610 5.507 1.592
H29 0.052 4.452 0.281
H30 -0.642 2.852 -1.439

Bonds of each atom but hydrogen, with their lengths:
C1: C2 1.461, H17 1.088, H18 1.088, H19 1.087
C2: C1 1.461, C3 1.206
C3: C2 1.206, C4 1.461
C4: C3 1.461, C5 1.526, H20 1.088, H21 1.093
C5: C4 1.526, O6 1.214, C7 1.477
O6: C5 1.214
C7: C5 1.477, C8 1.343, H22 1.081
C8: C7 1.343, C9 1.457, H23 1.086
C9: C8 1.457, C10 1.404, C16 1.393
C10: C9 1.404, C11 1.378, H24 1.081
C11: C10 1.378, C12 1.401, H25 1.081
C12: C11 1.401, O13 1.356, C15 1.391
O13: C12 1.356, C14 1.415
C14: O13 1.415, H26 1.091, H27 1.084, H28 1.091
C15: C12 1.391, C16 1.393, H29 1.079
C16: C9 1.393, C15 1.393, H30 1.082

Double bonds: C5=O6, C7=C8
Triple bond: C2#C3
Aromatic bonds: C9:C10, C9:C16, C10:C11, C11:C12, C12:C15, C15:C16

C7=C8 E: C5 and C9 on opposite sides

SMILES: CC#CCC(=O)/C=C/c1ccc(OC)cc1

---

atom x y z
C1 2.310 -1.057 -1.017
C2 2.262 -0.399 0.136
C3 1.413 0.816 0.371
O4 0.626 1.196 -0.737
C5 -0.578 0.571 -0.896
C6 -1.057 -0.475 -0.223
C7 -2.426 -1.025 -0.485
C8 -3.347 -0.890 0.724
C9 2.263 2.036 0.686
F10 2.948 1.804 1.838
F11 3.171 2.262 -0.286
H12 1.712 -0.748 -1.863
H13 2.950 -1.918 -1.136
H14 2.866 -0.707 0.979
H15 0.769 0.664 1.244
H16 -1.138 1.050 -1.686
H17 -0.463 -0.960 0.541
H18 -2.863 -0.509 -1.342
H19 -2.347 -2.079 -0.760
H20 -2.923 -1.392 1.594
H21 -3.490 0.157 0.982
H22 -4.323 -1.331 0.524
H23 1.661 2.934 0.810

Bonds of each atom but hydrogen, with their lengths:
C1: C2 1.328, H12 1.081, H13 1.079
C2: C1 1.328, C3 1.501, H14 1.082
C3: C2 1.501, O4 1.411, C9 1.520, H15 1.095
O4: C3 1.411, C5 1.366
C5: O4 1.366, C6 1.333, H16 1.080
C6: C5 1.333, C7 1.498, H17 1.082
C7: C6 1.498, C8 1.526, H18 1.092, H19 1.092
C8: C7 1.526, H20 1.090, H21 1.088, H22 1.090
C9: C3 1.520, F10 1.360, F11 1.349, H23 1.088
F10: C9 1.360
F11: C9 1.349

Double bonds: C1=C2, C5=C6

C3 [C@H]: H15, O4, C9 anticlockwise seen from C2
C5=C6 E: O4 and C7 on opposite sides

SMILES: C=C[C@H](O/C=C/CC)C(F)F